**Computed enthalpies of homolysis (gas phase, 298.15 K, ±0.02 eV)**

**COP(=O)(OC)OCCO**

bond: radicals formed, enthalpy of homolysis (eV)
- C-O: methyl radical ([CH3]) + COP([O])(=O)OCCO, 4.011
- O-P: methoxy radical (C[O]) + CO[P](=O)OCCO, 4.941
- O-P: CO[P](=O)OC + [O]CCO, 5.015
- C-O: COP([O])(=O)OC + [CH2]CO, 4.156
- C-C: [CH2]OP(=O)(OC)OC + [CH2]O, 3.941
- C-O: [CH2]COP(=O)(OC)OC + hydroxyl radical ([OH]), 4.289
- C-H: [CH2]OP(=O)(OC)OCCO + hydrogen atom ([H]), 4.345
- C-H: COP(=O)(OC)O[CH]CO + hydrogen atom ([H]), 4.330
- C-H: COP(=O)(OC)OC[CH]O + hydrogen atom ([H]), 3.972
- O-H: COP(=O)(OC)OCC[O] + hydrogen atom ([H]), 4.757

**COP(=O)(OC)OCCl**

- C-O: methyl radical ([CH3]) + COP([O])(=O)OCCl, 3.994
- O-P: methoxy radical (C[O]) + CO[P](=O)OCCl, 4.897
- O-P: CO[P](=O)OC + [O]CCl, 4.755
- C-O: COP([O])(=O)OC + [CH2]Cl, 3.864
- C-Cl: [CH2]OP(=O)(OC)OC + chlorine atom ([Cl]), 3.620
- C-H: [CH2]OP(=O)(OC)OCCl + hydrogen atom ([H]), 4.352
- C-H: COP(=O)(OC)O[CH]Cl + hydrogen atom ([H]), 4.272

**COP(=O)(OC)OCN**

- C-O: methyl radical ([CH3]) + COP([O])(=O)OCN, 3.933
- O-P: methoxy radical (C[O]) + CO[P](=O)OCN, 4.932
- O-P: CO[P](=O)OC + NC[O], 4.940
- C-O: COP([O])(=O)OC + [CH2]N, 3.972
- C-N: [CH2]OP(=O)(OC)OC + amino radical ([NH2]), 4.037
- C-H: [CH2]OP(=O)(OC)OCN + hydrogen atom ([H]), 4.341
- C-H: COP(=O)(OC)O[CH]N + hydrogen atom ([H]), 4.261
- N-H: COP(=O)(OC)OC[NH] + hydrogen atom ([H]), 4.523